## Bonds broken and formed (calculated, gas phase, 298.15 K, bond dissociation enthalpies in kcal/mol, machine-learned potential, ±0.6 kcal/mol)

CCCC(C)(C)Cc1ccccc1 + hydrogen bromide, Br → CC(C)(CBr)Cc1ccccc1 + ethane, CC
Broken: C-C in CCCC(C)(C)Cc1ccccc1 88.3, Br-H in hydrogen bromide, Br 87.2
Formed: C-Br in CC(C)(CBr)Cc1ccccc1 73.1, C-H in ethane, CC 101.0
ΔH = 175.5 - 174.1 = 1.4 kcal/mol

CSc1ccc2ccc(C(C)=O)nc2c1 + hydrogen chloride, Cl → CSc1ccc2ccc(C(=O)CCl)nc2c1 + hydrogen, [H][H]
Broken: C-H in CSc1ccc2ccc(C(C)=O)nc2c1 95.6, Cl-H in hydrogen chloride, Cl 103.0
Formed: C-Cl in CSc1ccc2ccc(C(=O)CCl)nc2c1 73.3, H-H in hydrogen, [H][H] 104.1
ΔH = 198.6 - 177.4 = 21.2 kcal/mol